Computed bond strengths (gas phase, 298.15 K, ±1.9 kJ/mol)

OC1CCCCCCC1:

bond  radicals formed                          bond dissociation enthalpy (kJ/mol)
C-H   O[C]1CCCCCCC1 + hydrogen atom ([H])      379.6
C-O   hydroxyl radical ([OH]) + [CH]1CCCCCCC1  387.5
C-H   OC1CCC[CH]CCC1 + hydrogen atom ([H])     394.6
C-H   OC1C[CH]CCCCC1 + hydrogen atom ([H])     399.4
C-H   OC1CC[CH]CCCC1 + hydrogen atom ([H])     400.6
C-H   OC1[CH]CCCCCC1 + hydrogen atom ([H])     406.7
O-H   [O]C1CCCCCCC1 + hydrogen atom ([H])      440.2

OC1CCCN1:

bond  radicals formed                       bond dissociation enthalpy (kJ/mol)
C-H   OC1CC[CH]N1 + hydrogen atom ([H])     384.0
C-O   hydroxyl radical ([OH]) + [CH]1CCCN1  392.2
C-H   O[C]1CCCN1 + hydrogen atom ([H])      393.9
N-H   OC1CCC[N]1 + hydrogen atom ([H])      400.6
C-H   OC1C[CH]CN1 + hydrogen atom ([H])     411.4
C-H   OC1[CH]CCN1 + hydrogen atom ([H])     413.2
O-H   [O]C1CCCN1 + hydrogen atom ([H])      440.0